## Calculated conformers (gas phase, atoms numbered as in the SMILES, hydrogens last, ±0.1 kcal/mol)

### S[C@@H]1N[C@H]1c1ccc(Cl)cc1

conformer	shape	energy above the lowest (kcal/mol)
1	H12-S1-C2-N3 -80°; N3-C4-C5-C6 -167°	0.00
2	H12-S1-C2-N3 139°; N3-C4-C5-C6 -166°	1.40
3	H12-S1-C2-N3 159°; N3-C4-C5-C6 123°	4.12
4	H12-S1-C2-N3 29°; N3-C4-C5-C6 123°	4.23

### C=C[C@@H](CN)O/C=C\c1ccccc1

conformer	shape	energy above the lowest (kcal/mol)
1	C1-C2-C3-C4 -113°; C2-C3-C4-N5 -173°; C3-C4-N5-H21 180°; C2-C3-O6-C7 80°; C3-O6-C7-C8 -172°	0.00
2	C1-C2-C3-C4 -109°; C2-C3-C4-N5 63°; C3-C4-N5-H21 60°; C2-C3-O6-C7 75°; C3-O6-C7-C8 -170°	0.33
3	C1-C2-C3-C4 117°; C2-C3-C4-N5 180°; C3-C4-N5-H21 -52°; C2-C3-O6-C7 70°; C3-O6-C7-C8 170°	0.49
4	C1-C2-C3-C4 117°; C2-C3-C4-N5 180°; C3-C4-N5-H21 -52°; C2-C3-O6-C7 71°; C3-O6-C7-C8 165°	0.54
5	C1-C2-C3-C4 -119°; C2-C3-C4-N5 65°; C3-C4-N5-H21 -56°; C2-C3-O6-C7 164°; C3-O6-C7-C8 155°	0.68

### CO/C(C[N+](=O)[O-])=N/CCCO

conformer	shape	energy above the lowest (kcal/mol)
1	C1-O2-C3-C4 -180°; O2-C3-C4-N5 -118°; C3-C4-N5-O6 33°; C3-N8-C9-C10 148°; N8-C9-C10-C11 59°; hydrogen bond O12-H···N8 1.98 Å	0.00
2	C1-O2-C3-C4 -178°; O2-C3-C4-N5 47°; C3-C4-N5-O6 52°; C3-N8-C9-C10 103°; N8-C9-C10-C11 -70°	0.31
3	C1-O2-C3-C4 -176°; O2-C3-C4-N5 99°; C3-C4-N5-O6 -77°; C3-N8-C9-C10 118°; N8-C9-C10-C11 63°; hydrogen bond O12-H···N8 2.00 Å	0.96
4	C1-O2-C3-C4 179°; O2-C3-C4-N5 17°; C3-C4-N5-O6 80°; C3-N8-C9-C10 171°; N8-C9-C10-C11 56°; hydrogen bond O12-H···N8 1.99 Å	1.55
5	C1-O2-C3-C4 -178°; O2-C3-C4-N5 94°; C3-C4-N5-O6 95°; C3-N8-C9-C10 105°; N8-C9-C10-C11 -174°	1.89

### CO/C(C[N+](=O)[O-])=N\CCCO

conformer	shape	energy above the lowest (kcal/mol)
1	C1-O2-C3-C4 0°; O2-C3-C4-N5 71°; C3-C4-N5-O6 -165°; C3-N8-C9-C10 169°; N8-C9-C10-C11 58°; hydrogen bond O12-H···N8 2.01 Å	0.00
2	C1-O2-C3-C4 -7°; O2-C3-C4-N5 72°; C3-C4-N5-O6 -166°; C3-N8-C9-C10 102°; N8-C9-C10-C11 62°; hydrogen bond O12-H···N8 2.02 Å	0.53
3	C1-O2-C3-C4 -5°; O2-C3-C4-N5 73°; C3-C4-N5-O6 17°; C3-N8-C9-C10 -178°; N8-C9-C10-C11 55°	1.75
4	C1-O2-C3-C4 1°; O2-C3-C4-N5 74°; C3-C4-N5-O6 -174°; C3-N8-C9-C10 178°; N8-C9-C10-C11 -67°	1.89
5	C1-O2-C3-C4 50°; O2-C3-C4-N5 53°; C3-C4-N5-O6 -116°; C3-N8-C9-C10 121°; N8-C9-C10-C11 -57°	2.30

### COC(=O)c1cccc(C(=O)CCN)c1

conformer	shape	energy above the lowest (kcal/mol)
1	C1-O2-C3-O4 0°; O2-C3-C5-C6 2°; C8-C9-C10-O11 2°; C9-C10-C12-C13 177°; C10-C12-C13-N14 -67°	0.00
2	C1-O2-C3-O4 0°; O2-C3-C5-C6 -179°; C8-C9-C10-O11 2°; C9-C10-C12-C13 178°; C10-C12-C13-N14 -67°	0.10
3	C1-O2-C3-O4 0°; O2-C3-C5-C6 2°; C8-C9-C10-O11 1°; C9-C10-C12-C13 -178°; C10-C12-C13-N14 66°	0.72
4	C1-O2-C3-O4 0°; O2-C3-C5-C6 0°; C8-C9-C10-O11 180°; C9-C10-C12-C13 178°; C10-C12-C13-N14 -67°	0.91
5	C1-O2-C3-O4 0°; O2-C3-C5-C6 179°; C8-C9-C10-O11 0°; C9-C10-C12-C13 -179°; C10-C12-C13-N14 176°	1.65

### C=C(C)[C@@H]1C=CCC[C@@H]1c1ccc(Cl)cc1

conformer	shape	energy above the lowest (kcal/mol)
1	C1-C2-C4-C5 36°; C8-C9-C10-C11 146°	0.00
2	C1-C2-C4-C5 9°; C8-C9-C10-C11 -83°	1.03
3	C1-C2-C4-C5 -118°; C8-C9-C10-C11 -22°	1.40